## Bond dissociation enthalpy by substituent, calculated (gas phase, 298.15 K, ±0.6 kcal/mol)

| substituent | molecule | product | bond dissociation enthalpy (kcal/mol) |
| --- | --- | --- | --- |
| dimethylamino | COC(=O)c1cc2ccc(N(C)C)cc2o1 | COC(=O)c1cc2[c]cc(N(C)C)cc2o1 + [H] | 113.3 |
| cyclopropyl | COC(=O)c1cc2ccc(C3CC3)cc2o1 | COC(=O)c1cc2[c]cc(C3CC3)cc2o1 + [H] | 113.4 |
| tert-butyl | COC(=O)c1cc2ccc(C(C)(C)C)cc2o1 | COC(=O)c1cc2[c]cc(C(C)(C)C)cc2o1 + [H] | 113.4 |
| methyl | COC(=O)c1cc2ccc(C)cc2o1 | COC(=O)c1cc2[c]cc(C)cc2o1 + [H] | 113.6 |
| mercapto | COC(=O)c1cc2ccc(S)cc2o1 | COC(=O)c1cc2[c]cc(S)cc2o1 + [H] | 113.7 |
| ethynyl | C#Cc1ccc2cc(C(=O)OC)oc2c1 | C#Cc1c[c]c2cc(C(=O)OC)oc2c1 + [H] | 113.9 |
| methoxycarbonyl | COC(=O)c1ccc2cc(C(=O)OC)oc2c1 | COC(=O)c1c[c]c2cc(C(=O)OC)oc2c1 + [H] | 114.0 |
| nitro | COC(=O)c1cc2ccc([N+](=O)[O-])cc2o1 | COC(=O)c1cc2[c]cc([N+](=O)[O-])cc2o1 + [H] | 114.5 |

| substituent | molecule | product | bond dissociation enthalpy (kcal/mol) |
| --- | --- | --- | --- |
| methyl | CC#CCOC(=O)OCC | CC#C[CH]OC(=O)OCC + [H] | 87.4 |
| ethyl | CC#CCOC(=O)OCCC | CC#C[CH]OC(=O)OCCC + [H] | 87.4 |
| H | CC#CCOC(=O)OC | CC#C[CH]OC(=O)OC + [H] | 87.5 |
| silyl | CC#CCOC(=O)OC[SiH3] | CC#C[CH]OC(=O)OC[SiH3] + [H] | 87.6 |
| cyano | CC#CCOC(=O)OCC#N | CC#C[CH]OC(=O)OCC#N + [H] | 88.2 |
| formyl | CC#CCOC(=O)OCC=O | CC#C[CH]OC(=O)OCC=O + [H] | 88.7 |